Relaxed molecules: computed positions (Å); atoms in the order of the SMILES, hydrogens last

{"atoms": ["C", "C", "C", "O", "C", "C", "C", "C", "O", "C", "C", "C", "C", "H", "H", "H", "H", "H", "H", "H", "H", "H", "H", "H", "H", "H", "H", "H", "H", "H", "H"],
 "positions": [[-1.859, 0.568, -0.409], [-0.625, 0.505, -0.908], [0.458, 1.413, -0.371], [0.125, 2.051, 0.859], [0.248, 1.328, 1.982], [0.599, 0.037, 2.098], [0.717, -0.632, 3.399], [0.44, 0.144, 4.666], [1.033, -1.808, 3.45], [-0.202, -0.426, -2.033], [0.723, -1.519, -1.479], [0.55, 0.366, -3.111], [-1.403, -1.105, -2.683], [-2.092, 1.242, 0.402], [-2.659, -0.048, -0.788], [1.402, 0.878, -0.251], [0.628, 2.235, -1.064], [0.021, 1.937, 2.845], [0.793, -0.59, 1.24], [1.083, 1.021, 4.736], [0.62, -0.508, 5.515], [-0.595, 0.485, 4.685], [1.028, -2.187, -2.285], [0.211, -2.11, -0.72], [1.631, -1.106, -1.038], [1.474, 0.8, -2.73], [0.816, -0.296, -3.936], [-0.071, 1.171, -3.506], [-1.06, -1.737, -3.503], [-1.935, -1.739, -1.976], [-2.102, -0.373, -3.087]]}

Bonds of each atom but hydrogen, with their lengths:
C1: C2 1.333, H14 1.080, H15 1.078
C2: C1 1.333, C3 1.512, C10 1.520
C3: C2 1.512, O4 1.425, H16 1.092, H17 1.089
O4: C3 1.425, C5 1.341
C5: O4 1.341, C6 1.343, H18 1.080
C6: C5 1.343, C7 1.468, H19 1.080
C7: C6 1.468, C8 1.511, O9 1.219
C8: C7 1.511, H20 1.090, H21 1.085, H22 1.090
O9: C7 1.219
C10: C2 1.520, C11 1.535, C12 1.535, C13 1.525
C11: C10 1.535, H23 1.090, H24 1.090, H25 1.091
C12: C10 1.535, H26 1.090, H27 1.091, H28 1.091
C13: C10 1.525, H29 1.091, H30 1.088, H31 1.090

Double bonds: C1=C2, C5=C6, C7=O9

SMILES: C=C(CO/C=C/C(C)=O)C(C)(C)C


{"atoms": ["C", "S", "O", "C", "S", "S", "C", "C", "C", "C", "N", "C", "C", "H", "H", "H", "H", "H", "H", "H", "H", "H", "H", "H"],
 "positions": [[-0.637, -3.248, 2.642], [-0.977, -1.492, 2.468], [0.205, -0.909, 1.784], [-2.269, -1.693, 1.214], [-2.994, -0.117, 0.706], [-1.809, 0.484, -0.828], [-0.55, 1.55, -0.034], [0.601, 1.647, -0.986], [0.672, 2.645, -1.95], [1.754, 2.663, -2.824], [2.743, 1.769, -2.797], [2.662, 0.81, -1.867], [1.624, 0.702, -0.952], [-0.336, -3.643, 1.674], [-1.524, -3.755, 3.019], [0.178, -3.341, 3.355], [-3.07, -2.289, 1.655], [-1.838, -2.199, 0.351], [-0.25, 1.061, 0.888], [-0.994, 2.523, 0.164], [-0.098, 3.402, -2.023], [1.829, 3.433, -3.581], [3.475, 0.094, -1.855], [1.605, -0.095, -0.22]]}

Bonds of each atom but hydrogen, with their lengths:
C1: S2 1.797, H14 1.088, H15 1.089, H16 1.087
S2: C1 1.797, O3 1.485, C4 1.812
O3: S2 1.485
C4: S2 1.812, S5 1.808, H17 1.091, H18 1.089
S5: C4 1.808, S6 2.029
S6: S5 2.029, C7 1.831
C7: S6 1.831, C8 1.497, H19 1.086, H20 1.088
C8: C7 1.497, C9 1.389, C13 1.393
C9: C8 1.389, C10 1.391, H21 1.082
C10: C9 1.391, N11 1.333, H22 1.082
N11: C10 1.333, C12 1.338
C12: N11 1.338, C13 1.388, H23 1.083
C13: C8 1.393, C12 1.388, H24 1.082

Double bond: S2=O3
Aromatic bonds: C8:C9, C8:C13, C9:C10, C10:N11, N11:C12, C12:C13

SMILES: C[S@@](=O)CSSCc1ccncc1


{"atoms": ["C", "C", "O", "C", "C", "C", "C", "C", "C", "C", "C", "O", "O", "C", "H", "H", "H", "H", "H", "H", "H", "H", "H", "H"],
 "positions": [[-2.551, 3.029, -2.326], [-1.582, 2.38, -1.366], [-0.48, 2.86, -1.176], [-2.103, 1.161, -0.706], [-1.486, 0.157, -0.05], [-0.096, -0.152, 0.299], [0.986, 0.741, 0.247], [2.258, 0.322, 0.614], [2.49, -0.98, 1.036], [1.421, -1.874, 1.1], [1.59, -3.276, 1.551], [0.699, -4.084, 1.634], [2.867, -3.576, 1.867], [0.144, -1.457, 0.741], [-3.452, 3.334, -1.791], [-2.856, 2.315, -3.091], [-2.086, 3.893, -2.787], [-3.174, 1.037, -0.828], [-2.16, -0.631, 0.269], [0.817, 1.753, -0.077], [3.078, 1.024, 0.57], [3.48, -1.304, 1.321], [2.857, -4.501, 2.142], [-0.665, -2.171, 0.809]]}

Bonds of each atom but hydrogen, with their lengths:
C1: C2 1.511, H15 1.091, H16 1.090, H17 1.084
C2: C1 1.511, O3 1.217, C4 1.481
O3: C2 1.217
C4: C2 1.481, C5 1.349, H18 1.085
C5: C4 1.349, C6 1.466, H19 1.085
C6: C5 1.466, C7 1.404, C14 1.399
C7: C6 1.404, C8 1.389, H20 1.076
C8: C7 1.389, C9 1.388, H21 1.080
C9: C8 1.388, C10 1.395, H22 1.080
C10: C9 1.395, C11 1.482, C14 1.391
C11: C10 1.482, O12 1.206, O13 1.349
O12: C11 1.206
O13: C11 1.349, H23 0.965
C14: C6 1.399, C10 1.391, H24 1.081

Double bonds: C2=O3, C4=C5, C11=O12
Aromatic bonds: C6:C7, C6:C14, C7:C8, C8:C9, C9:C10, C10:C14

SMILES: CC(=O)/C=C\c1cccc(C(=O)O)c1